**Conformers, calculated (gas phase, atoms numbered as in the SMILES, hydrogens last, ±0.1 kcal/mol)**

C[Si@](CNCc1cocn1)(CC(N)=O)[C@H]1C[C@@H]2CCCC[C@H]2CO1

conformer	shape	energy above the lowest (kcal/mol)
1	C1-Si2-C3-N4 -57°; Si2-C3-N4-C5 175°; C3-N4-C5-C6 -62°; N4-C5-C6-C7 120°; C1-Si2-C11-C12 -42°; Si2 on C15 axial; C18 on C17 equatorial; C21 on C22 equatorial; C16 on C17 equatorial; C23 on C22 equatorial; hydrogen bond N13-H···O24 2.15 Å	0.00
2	C1-Si2-C3-N4 -171°; Si2-C3-N4-C5 -169°; C3-N4-C5-C6 77°; N4-C5-C6-C7 0°; C1-Si2-C11-C12 75°; hydrogen bond N4-H···O14 2.20 Å	0.60
3	C1-Si2-C3-N4 -164°; Si2-C3-N4-C5 -161°; C3-N4-C5-C6 83°; N4-C5-C6-C7 15°; C1-Si2-C11-C12 157°; hydrogen bond N4-H···O14 2.26 Å; hydrogen bond N13-H···O24 2.05 Å	1.36
4	C1-Si2-C3-N4 -178°; Si2-C3-N4-C5 180°; C3-N4-C5-C6 -169°; N4-C5-C6-C7 -122°; C1-Si2-C11-C12 -28°; hydrogen bond N13-H···O24 2.00 Å	1.97
5	C1-Si2-C3-N4 -159°; Si2-C3-N4-C5 -50°; C3-N4-C5-C6 -68°; N4-C5-C6-C7 -23°; C1-Si2-C11-C12 67°; hydrogen bond N4-H···O14 2.24 Å	2.12

C[Si@](CNCc1cocn1)(CC(N)=O)[C@H]1C[C@@H]2CCCC[C@@H]2CO1

conformer	shape	energy above the lowest (kcal/mol)
1	C1-Si2-C3-N4 176°; Si2-C3-N4-C5 -155°; C3-N4-C5-C6 61°; N4-C5-C6-C7 -125°; C1-Si2-C11-C12 -66°; hydrogen bond N4-H···O24 2.25 Å; hydrogen bond N13-H···O24 2.19 Å	0.00
2	C1-Si2-C3-N4 -170°; Si2-C3-N4-C5 -173°; C3-N4-C5-C6 -66°; N4-C5-C6-C7 -21°; C1-Si2-C11-C12 72°; hydrogen bond N4-H···O14 2.29 Å	0.47
3	C1-Si2-C3-N4 65°; Si2-C3-N4-C5 178°; C3-N4-C5-C6 174°; N4-C5-C6-C7 121°; C1-Si2-C11-C12 180°; hydrogen bond N13-H···O24 2.09 Å	1.32
4	C1-Si2-C3-N4 -72°; Si2-C3-N4-C5 172°; C3-N4-C5-C6 -68°; N4-C5-C6-C7 -9°; C1-Si2-C11-C12 173°; hydrogen bond N13-H···N4 2.20 Å	2.60
5	C1-Si2-C3-N4 -177°; Si2-C3-N4-C5 -171°; C3-N4-C5-C6 78°; N4-C5-C6-C7 2°; C1-Si2-C11-C12 -55°	3.47

C[P@](CC(F)F)[C@]1(C(=O)C(F)(F)F)C[C@H]1O

conformer	shape	energy above the lowest (kcal/mol)
1	C1-P2-C3-C4 172°; P2-C3-C4-F5 -174°; C1-P2-C7-C8 49°; P2-C7-C8-O9 71°; C7-C8-C10-F11 156°	0.00
2	C1-P2-C3-C4 -165°; P2-C3-C4-F5 -169°; C1-P2-C7-C8 51°; P2-C7-C8-O9 70°; C7-C8-C10-F11 -83°	0.66
3	C1-P2-C3-C4 86°; P2-C3-C4-F5 -63°; C1-P2-C7-C8 49°; P2-C7-C8-O9 74°; C7-C8-C10-F11 -86°	0.85
4	C1-P2-C3-C4 76°; P2-C3-C4-F5 62°; C1-P2-C7-C8 47°; P2-C7-C8-O9 73°; C7-C8-C10-F11 -84°	2.03
5	C1-P2-C3-C4 -19°; P2-C3-C4-F5 68°; C1-P2-C7-C8 76°; P2-C7-C8-O9 81°; C7-C8-C10-F11 -83°	2.62

CO[C@H]1CC[C@@H]1OC

conformer	shape	energy above the lowest (kcal/mol)
1	C1-O2-C3-C4 -176°; C5-C6-O7-C8 72°	0.00
2	C1-O2-C3-C4 76°; C5-C6-O7-C8 76°	0.74
3	C1-O2-C3-C4 178°; C5-C6-O7-C8 178°	1.47
4	C1-O2-C3-C4 -63°; C5-C6-O7-C8 -178°	2.20
5	C1-O2-C3-C4 -64°; C5-C6-O7-C8 74°	2.66

COCN1[C@H](/C=C\N)C[C@H](Oc2ccncc2)O[C@@H]1C(C)=O

conformer	shape	energy above the lowest (kcal/mol)
1	C1-O2-C3-N4 -172°; O2-C3-N4-C5 -64°; N4-C5-C6-C7 95°; C6-C7-N8-H31 7°; C9-C10-O11-C12 167°; C3 on N4 equatorial; C6 on C5 equatorial; O11 on C10 equatorial; C20 on C19 equatorial; hydrogen bond N8-H···O2 2.19 Å	0.00
2	C1-O2-C3-N4 -159°; O2-C3-N4-C5 -146°; N4-C5-C6-C7 48°; C6-C7-N8-H31 -159°; C9-C10-O11-C12 165°; C3 on N4 axial; C6 on C5 equatorial; O11 on C10 equatorial; C20 on C19 equatorial; hydrogen bond N8-H···N4 2.19 Å	1.87
3	C1-O2-C3-N4 67°; O2-C3-N4-C5 -169°; N4-C5-C6-C7 58°; C6-C7-N8-H31 -27°; C9-C10-O11-C12 -53°; C3 on N4 axial; C6 on C5 equatorial; O11 on C10 equatorial; C20 on C19 equatorial; hydrogen bond N8-H···N4 2.28 Å	2.34
4	C1-O2-C3-N4 -67°; O2-C3-N4-C5 161°; N4-C5-C6-C7 111°; C6-C7-N8-H31 23°; C9-C10-O11-C12 167°	3.82
5	C1-O2-C3-N4 65°; O2-C3-N4-C5 -164°; N4-C5-C6-C7 -130°; C6-C7-N8-H31 24°; C9-C10-O11-C12 166°; C3 on N4 axial; C6 on C5 equatorial; O11 on C10 equatorial; C20 on C19 equatorial	4.87

COCN1[C@H](/C=C\N)C[C@@H](Oc2ccncc2)O[C@@H]1C(C)=O

conformer	shape	energy above the lowest (kcal/mol)
1	C1-O2-C3-N4 -162°; O2-C3-N4-C5 -63°; N4-C5-C6-C7 100°; C6-C7-N8-H31 -164°; C9-C10-O11-C12 -169°; C3 on N4 equatorial; C6 on C5 equatorial; O11 on C10 axial; C20 on C19 equatorial; hydrogen bond N8-H···O2 2.10 Å	0.00
2	C1-O2-C3-N4 -175°; O2-C3-N4-C5 -60°; N4-C5-C6-C7 14°; C6-C7-N8-H31 16°; C9-C10-O11-C12 -168°; hydrogen bond N8-H···N4 2.19 Å	4.75
3	C1-O2-C3-N4 -77°; O2-C3-N4-C5 163°; N4-C5-C6-C7 -53°; C6-C7-N8-H31 25°; C9-C10-O11-C12 -81°; C3 on N4 equatorial; C6 on C5 equatorial; O11 on C10 axial; C20 on C19 equatorial; hydrogen bond N8-H···N4 2.29 Å	5.27
4	C1-O2-C3-N4 170°; O2-C3-N4-C5 67°; N4-C5-C6-C7 -81°; C6-C7-N8-H31 -153°; C9-C10-O11-C12 -170°; C3 on N4 axial; C6 on C5 equatorial; O11 on C10 axial; C20 on C19 equatorial; hydrogen bond N8-H···O2 2.05 Å	5.38
5	C1-O2-C3-N4 -174°; O2-C3-N4-C5 -61°; N4-C5-C6-C7 153°; C6-C7-N8-H31 159°; C9-C10-O11-C12 -168°	6.24